Computed conformers (isolated molecules, atoms numbered as in the SMILES, hydrogens last, ±0.4 kJ/mol)

C#C[C@H]1CCC[C@@H]2N[C@H](S(N)(=O)=O)C[C@H]12:

conformer: shape | ΔE (kJ/mol)
1: N8-C9-S10-N11 -58°; C9-S10-N11-H27 59°; C2 on C3 equatorial; N8 on C7 axial; C14 on C15 equatorial | 0.0
2: N8-C9-S10-N11 56°; C9-S10-N11-H27 -97°; C2 on C3 axial; N8 on C7 equatorial; C14 on C15 axial | 5.0
3: N8-C9-S10-N11 49°; C9-S10-N11-H27 72°; C2 on C3 axial; N8 on C7 equatorial; C14 on C15 axial | 5.8
4: N8-C9-S10-N11 70°; C9-S10-N11-H27 -110°; C2 on C3 equatorial; N8 on C7 axial; C14 on C15 equatorial | 8.6
5: N8-C9-S10-N11 -176°; C9-S10-N11-H27 111°; C2 on C3 equatorial; N8 on C7 axial; C14 on C15 equatorial | 13.0

C#C[C@H]1CCC[C@H]2SCC[C@]12CCO:

1: C10-C11-C12-C13 54°; C11-C12-C13-O14 81°; C12-C13-O14-H32 -75°; C2 on C3 equatorial; S8 on C7 equatorial; C10 on C11 equatorial; C12 on C11 axial | 0.0
2: C10-C11-C12-C13 -47°; C11-C12-C13-O14 83°; C12-C13-O14-H32 -179°; C2 on C3 equatorial; S8 on C7 equatorial; C10 on C11 equatorial; C12 on C11 axial | 1.9
3: C10-C11-C12-C13 -41°; C11-C12-C13-O14 -179°; C12-C13-O14-H32 65°; C2 on C3 equatorial; S8 on C7 equatorial; C10 on C11 equatorial; C12 on C11 axial | 2.5
4: C10-C11-C12-C13 31°; C11-C12-C13-O14 -69°; C12-C13-O14-H32 -61°; C2 on C3 equatorial; S8 on C7 equatorial; C10 on C11 equatorial; C12 on C11 axial | 8.5
5: C10-C11-C12-C13 36°; C11-C12-C13-O14 -74°; C12-C13-O14-H32 -173°; C2 on C3 equatorial; S8 on C7 equatorial; C10 on C11 equatorial; C12 on C11 axial | 10.7

C#C[C@H]1CCC[C@H]2SCC[C@@]12CCO:

1: C10-C11-C12-C13 -152°; C11-C12-C13-O14 -58°; C12-C13-O14-H32 -175°; C2 on C3 equatorial; S8 on C7 equatorial; C10 on C11 axial; C12 on C11 equatorial | 0.0
2: C10-C11-C12-C13 177°; C11-C12-C13-O14 173°; C12-C13-O14-H32 61°; C2 on C3 equatorial; S8 on C7 equatorial; C10 on C11 axial; C12 on C11 equatorial | 5.0
3: C10-C11-C12-C13 173°; C11-C12-C13-O14 169°; C12-C13-O14-H32 175°; C2 on C3 equatorial; S8 on C7 equatorial; C10 on C11 axial; C12 on C11 equatorial | 5.0
4: C10-C11-C12-C13 61°; C11-C12-C13-O14 -171°; C12-C13-O14-H32 -176°; C2 on C3 equatorial; S8 on C7 equatorial; C10 on C11 axial; C12 on C11 equatorial | 8.0
5: C10-C11-C12-C13 60°; C11-C12-C13-O14 -176°; C12-C13-O14-H32 58°; C2 on C3 equatorial; S8 on C7 equatorial; C10 on C11 axial; C12 on C11 equatorial | 8.2

C#C[C@H]1CCC[C@H]2SCCC[C@H](OC)[C@@]2(O)CC1:

1: C11-C12-O13-C14 85°; C12-C15-O16-H38 45°; hydrogen bond O16-H···O13 2.03 Å | 0.0
2: C11-C12-O13-C14 91°; C12-C15-O16-H38 44°; hydrogen bond O16-H···O13 2.03 Å | 23.4
3: C11-C12-O13-C14 79°; C12-C15-O16-H38 -36°; hydrogen bond O16-H···O13 1.92 Å | 24.5
4: C11-C12-O13-C14 88°; C12-C15-O16-H38 45°; hydrogen bond O16-H···O13 2.06 Å | 25.5